Computed electron affinities of radicals (isolated molecules, 298.15 K, from a machine-learned potential, ±1.9 kJ/mol)

radical: anion | electron affinity (kJ/mol)
C[C]1NC(=O)NC1=O: C[c-]1[nH]c(=O)[nH]c1=O | 150
CC1[N]C(=O)NC1=O: CC1[N-]C(=O)NC1=O | 310
CC1NC(=O)[N]C1=O: CC1NC(=O)[N-]C1=O | 383
[O]P(=O)(O)OCF: O=P([O-])(O)OCF | 450